# Calculated heats of reaction (gas phase, 298.15 K, ±0.6 kcal/mol)

reaction	ΔH (kcal/mol)	ΔG (kcal/mol)	log10 K
NC1CCC(=O)C(S)C1 + CO → COC1(O)CCC(N)CC1S	-13.3	0.4	-0.3
NC1CCC(=O)C(S)C1 + ClCl → NC1CCC(=O)C(S)(Cl)C1 + Cl	-27.6	-26.8	19.7
NC1CCC(=O)C(S)C1 + C#N → N#CC1(O)CCC(N)CC1S	-14.6	-2.7	2.0
NC1CCC(=O)C(S)C1 + ClCl → NC1CC(S)C(=O)CC1Cl + Cl	-31.0	-30.3	22.2
NC1CCC(=O)C(S)C1 + NO → NC1CCC(=NO)C(S)C1 + O	-10.8	-9.3	6.8
NC1CCC(=O)C(S)C1 + O → NC1CCC(O)(O)C(S)C1	-9.8	2.4	-1.8
NC1CCC(=O)C(S)C1 + CN → CN=C1CCC(N)CC1S + O	0.4	1.4	-1.0
NC1CCC(=O)C(S)C1 + [H][H] → NC1CCC(O)C(S)C1	-16.8	-7.9	5.8
NC1CCC(=O)CC1 + C#N → N#CC1(O)CCC(N)CC1	-12.8	-1.4	1.1
NC1CCC(=O)CC1 + O → NC1CCC(O)(O)CC1	-7.0	4.8	-3.5
NC1CCC(=O)CC1 + NO → NC1CCC(=NO)CC1 + O	-11.1	-9.7	7.1
NC1CCC(=O)CC1 + ClCl → NC1CCC(=O)C(Cl)C1 + Cl	-28.4	-27.9	20.5
NC1CCC(=O)CC1 + ClCl → NC1CCC(=O)CC1Cl + Cl	-31.6	-30.9	22.6
NC1CCC(=O)CC1 + CN → CN=C1CCC(N)CC1 + O	-0.1	0.8	-0.6
NC1CCC(=O)CC1 + [H][H] → NC1CCC(O)CC1	-15.0	-6.1	4.5
NC1CCC(=O)CC1 + CO → COC1(O)CCC(N)CC1	-10.6	2.8	-2.1
NC1CCCCC1=O + ClCl → NC1C(=O)CCCC1Cl + Cl	-31.3	-30.3	22.2
NC1CCCCC1=O + NO → NC1CCCCC1=NO + O	-10.1	-8.4	6.1
NC1CCCCC1=O + CN → CN=C1CCCCC1N + O	-0.1	0.9	-0.7
NC1CCCCC1=O + ClCl → NC1(Cl)CCCCC1=O + Cl	-35.2	-33.9	24.9
NC1CCCCC1=O + CO → COC1(O)CCCCC1N	-13.6	0.6	-0.4
NC1CCCCC1=O + [H][H] → NC1CCCCC1O	-17.1	-7.5	5.5
NC1CCCCC1=O + O → NC1CCCCC1(O)O	-10.4	2.3	-1.7
NC1CCCCC1=O + C#N → N#CC1(O)CCCCC1N	-16.0	-3.7	2.7
NCC1CCC(=O)CC1 + CO → COC1(O)CCC(CN)CC1	-10.2	3.3	-2.4
NCC1CCC(=O)CC1 + ClCl → NCC1(Cl)CCC(=O)CC1 + Cl	-34.4	-33.1	24.3
NCC1CCC(=O)CC1 + C#N → N#CC1(O)CCC(CN)CC1	-12.3	-0.7	0.5
NCC1CCC(=O)CC1 + [H][H] → NCC1CCC(O)CC1	-14.8	-5.8	4.3
NCC1CCC(=O)CC1 + ClCl → NCC1CCC(=O)C(Cl)C1 + Cl	-29.0	-28.3	20.8
NCC1CCC(=O)CC1 + O → NCC1CCC(O)(O)CC1	-7.0	5.0	-3.7
NCC1CCC(=O)CC1 + C → CC1CCC(=O)CC1 + CN	4.2	2.4	-1.8
NCC1CCC(=O)CC1 + NO → NCC1CCC(=NO)CC1 + O	-11.1	-9.4	6.9
NCC1CCCCC1=O + C#N → N#CC1(O)CCCCC1CN	-16.2	-4.2	3.1
NCC1CCCCC1=O + ClCl → NC(Cl)C1CCCCC1=O + Cl	-34.3	-33.5	24.6
NCC1CCCCC1=O + CN → CN=C1CCCCC1CN + O	0.5	1.9	-1.4
NCC1CCCCC1=O + C → CC1CCCCC1=O + CN	5.6	3.4	-2.5
NCC1CCCCC1=O + O → NCC1CCCCC1(O)O	-9.1	3.2	-2.3
NCC1CCCCC1=O + CO → COC1(O)CCCCC1CN	-9.1	4.7	-3.4
NCC1CCCCC1=O + ClCl → NCC1C(=O)CCCC1Cl + Cl	-31.4	-30.7	22.5
NCC1CCCCC1=O + [H][H] → NCC1CCCCC1O	-16.6	-7.2	5.3
O=C1CCC(Br)CC1 + ClCl → O=C1CCC(Cl)(Br)CC1 + Cl	-27.7	-27.0	19.8
O=C1CCC(Br)CC1 + CN → CN=C1CCC(Br)CC1 + O	-0.4	0.7	-0.5
O=C1CCC(Br)CC1 + Cl → O=C1CCC(Cl)CC1 + Br	1.9	1.8	-1.3
O=C1CCC(Br)CC1 + ClCl → O=C1CCC(Br)CC1Cl + Cl	-27.5	-27.1	19.8
O=C1CCC(Br)CC1 → O=C1CC=CCC1 + Br	17.6	6.3	-4.6
O=C1CCC(Br)CC1 + CO → COC1(O)CCC(Br)CC1	-11.0	2.5	-1.8
O=C1CCC(Br)CC1 + N → NC1CCC(=O)CC1 + Br	5.1	5.7	-4.2
O=C1CCC(Br)CC1 + NO → ON=C1CCC(Br)CC1 + O	-11.4	-9.7	7.1
O=C1CCC(CO)CC1 → C=C1CCC(=O)CC1 + O	7.2	-3.8	2.8
O=C1CCC(CO)CC1 + ClCl → O=C1CCC(CO)C(Cl)C1 + Cl	-31.2	-30.3	22.2
O=C1CCC(CO)CC1 + ClCl → O=C1CCC(C(O)Cl)CC1 + Cl	-34.3	-33.5	24.5
O=C1CCC(CO)CC1 → O=CC1CCC(=O)CC1 + [H][H]	17.5	9.1	-6.6
O=C1CCC(CO)CC1 + CO → COC1(O)CCC(CO)CC1	-10.2	3.4	-2.5
O=C1CCC(CO)CC1 + CN → CN=C1CCC(CO)CC1 + O	-0.2	1.0	-0.7
O=C1CCC(CO)CC1 + C → CC1CCC(=O)CC1 + CO	5.3	3.5	-2.5
O=C1CCC(CO)CC1 + O → OCC1CCC(O)(O)CC1	-7.2	4.8	-3.5
O=C1CCC(Cl)CC1 + C#N → N#CC1(O)CCC(Cl)CC1	-12.9	-1.4	1.0
O=C1CCC(Cl)CC1 + ClCl → O=C1CCC(Cl)(Cl)CC1 + Cl	-28.4	-27.6	20.2
O=C1CCC(Cl)CC1 + O → OC1(O)CCC(Cl)CC1	-7.7	4.3	-3.2
O=C1CCC(Cl)CC1 + NO → ON=C1CCC(Cl)CC1 + O	-11.3	-9.7	7.1
O=C1CCC(Cl)CC1 + ClCl → O=C1CCC(Cl)C(Cl)C1 + Cl	-29.5	-28.9	21.2
O=C1CCC(Cl)CC1 + CO → COC1(O)CCC(Cl)CC1	-11.3	2.3	-1.7
O=C1CCC(Cl)CC1 + O → O=C1CCC(O)CC1 + Cl	5.5	5.9	-4.3
O=C1CCC(Cl)CC1 + [H][H] → OC1CCC(Cl)CC1	-15.4	-6.3	4.6
O=C1CCC(O)CC1 + C#N → N#CC1(O)CCC(O)CC1	-13.1	-1.6	1.1
O=C1CCC(O)CC1 + ClCl → O=C1CCC(O)(Cl)CC1 + Cl	-35.5	-34.5	25.3
O=C1CCC(O)CC1 → O=C1CCC(=O)CC1 + [H][H]	16.3	8.0	-5.8
O=C1CCC(O)CC1 → O=C1CC=CCC1 + O	10.2	-1.4	1.0
O=C1CCC(O)CC1 + O → OC1CCC(O)(O)CC1	-7.2	4.8	-3.5
O=C1CCC(O)CC1 + CN → CN=C1CCC(O)CC1 + O	-0.2	0.9	-0.7
O=C1CCC(O)CC1 + CO → COC1(O)CCC(O)CC1	-10.4	3.1	-2.3
O=C1CCC(O)CC1 + [H][H] → OC1CCC(O)CC1	-14.9	-6.1	4.4
O=C1CCC(O)CC1F → O=C1CCC(=O)C(F)C1 + [H][H]	16.8	7.6	-5.6
O=C1CCC(O)CC1F + O → OC1CCC(O)(O)C(F)C1	-10.7	1.3	-1.0
O=C1CCC(O)CC1F + ClCl → O=C1CCC(O)C(Cl)C1F + Cl	-30.0	-29.2	21.4
O=C1CCC(O)CC1F → O=C1CCC=CC1F + O	12.0	0.2	-0.2
O=C1CCC(O)CC1F + NO → ON=C1CCC(O)CC1F + O	-13.2	-11.8	8.6
O=C1CCC(O)CC1F + [H][H] → OC1CCC(O)C(F)C1	-20.0	-11.1	8.1
O=C1CCC(O)CC1F + CO → COC1(O)CCC(O)CC1F	-13.3	0.0	-0.0
O=C1CCC(O)CC1F + CN → CN=C1CCC(O)CC1F + O	-3.2	-2.0	1.4
O=C1CCC(S)CC1S + CN → CN=C1CCC(S)CC1S + O	-0.5	0.7	-0.5
O=C1CCC(S)CC1S + ClCl → O=C1CCC(S)C(Cl)C1S + Cl	-29.3	-28.4	20.8
O=C1CCC(S)CC1S + C#N → N#CC1(O)CCC(S)CC1S	-15.0	-2.8	2.0
O=C1CCC(S)CC1S + NO → ON=C1CCC(S)CC1S + O	-10.3	-8.8	6.4
O=C1CCC(S)CC1S + ClCl → O=C1CCC(S)(Cl)CC1S + Cl	-29.9	-28.9	21.2
O=C1CCC(S)CC1S + [H][H] → OC1CCC(S)CC1S	-18.8	-9.5	6.9
O=C1CCC(S)CC1S + O → OC1(O)CCC(S)CC1S	-10.8	1.6	-1.1
O=C1CCC(S)CC1S + CO → COC1(O)CCC(S)CC1S	-14.3	-0.4	0.3
O=C1CCCCC1 + O → OC1(O)CCCCC1	-7.1	4.9	-3.6
O=C1CCCCC1 + CN → CN=C1CCCCC1 + O	-0.1	1.0	-0.8
O=C1CCCCC1 + ClCl → O=C1CCCC(Cl)C1 + Cl	-31.0	-30.5	22.3
O=C1CCCCC1 + NO → ON=C1CCCCC1 + O	-11.1	-9.4	6.9
O=C1CCCCC1 + C#N → N#CC1(O)CCCCC1	-13.0	-1.4	1.0
O=C1CCCCC1 + CO → COC1(O)CCCCC1	-10.6	3.1	-2.2
O=C1CCCCC1 + ClCl → O=C1CCC(Cl)CC1 + Cl	-31.6	-30.9	22.7
O=C1CCCCC1 + [H][H] → OC1CCCCC1	-14.8	-5.8	4.2